**Calculated bonds broken and formed (isolated molecules, 298.15 K, bond dissociation enthalpies in kcal/mol, from a machine-learned potential, ±0.7 kcal/mol)**

O=C(OCBr)c1cccc(-c2ccccc2)c1 + F → Fc1cccc(-c2ccccc2)c1 + O=COCBr
Broken: C-C in O=C(OCBr)c1cccc(-c2ccccc2)c1 108.9, F-H in F 136.3
Formed: C-F in Fc1cccc(-c2ccccc2)c1 126.5, C-H in O=COCBr 97.9
ΔH = 245.2 - 224.4 = 20.8 kcal/mol